# Vibrations, computed (gas phase, harmonic)

## CC(=O)C/C=C(/C)Oc1ccccc1, C12H14O2

Harmonic vibrations (cm^-1): 21, 44, 60, 78, 104, 133, 159, 207, 213, 254, 308, 318, 392, 417, 421, 473, 498, 509, 560, 600, 620, 670, 705, 761, 770, 819, 842, 843, 865, 911, 932, 976, 983, 999, 1015, 1020, 1044, 1053, 1074, 1100, 1119, 1170, 1177, 1188, 1198, 1255, 1267, 1322, 1326, 1354, 1366, 1396, 1421, 1467, 1472, 1481, 1485, 1491, 1497, 1528, 1637, 1648, 1742, 1776, 3027, 3034, 3038, 3099, 3104, 3106, 3143, 3161, 3184, 3192, 3203, 3203, 3210, 3215
Zero-point energy: 606.9 kJ/mol
Entropy at 298.15 K (vibrations below 60 cm^-1 counted as 60): 491.2 J/(mol K)
Rotational constants (GHz): 0.830, 0.664, 0.457

## CC(=O)C/C=C(\C)Oc1ccccc1, C12H14O2

Harmonic vibrations (cm^-1): 22, 32, 49, 69, 76, 105, 113, 141, 229, 273, 317, 336, 392, 414, 420, 479, 496, 524, 550, 604, 624, 651, 706, 756, 793, 817, 839, 847, 855, 902, 930, 984, 1003, 1012, 1021, 1038, 1043, 1052, 1069, 1089, 1116, 1170, 1171, 1180, 1233, 1258, 1279, 1311, 1315, 1344, 1375, 1394, 1437, 1471, 1479, 1486, 1487, 1488, 1502, 1529, 1641, 1644, 1716, 1769, 3042, 3049, 3057, 3113, 3114, 3122, 3163, 3166, 3186, 3190, 3193, 3202, 3208, 3214
Zero-point energy: 607.0 kJ/mol
Entropy at 298.15 K (vibrations below 60 cm^-1 counted as 60): 502.6 J/(mol K)
Rotational constants (GHz): 1.287, 0.371, 0.329